**Electron affinities of radicals, computed (gas phase, 298.15 K, ±0.5 kcal/mol)**

radical,anion,electron affinity (kcal/mol)
O=C([CH]CO)CC(=O)OO,O=C([CH-]CO)CC(=O)OO,61.5
O=C([CH]C(=O)OO)CCO,O=C([CH-]C(=O)OO)CCO,82.4
[O]OC(=O)CC(=O)CCO,O=C(CCO)CC(=O)O[O-],62.9